Vibrations of NC[C@@H]1C[C@@H]2CC[C@@]12OC(F)(F)F, C8H12F3NO (computed, isolated molecules, harmonic)

Harmonic vibrations (cm^-1): 48, 76, 111, 130, 184, 202, 216, 268, 300, 322, 391, 419, 431, 477, 496, 560, 572, 631, 668, 694, 712, 784, 818, 829, 869, 887, 906, 933, 975, 988, 1038, 1051, 1070, 1089, 1111, 1147, 1148, 1172, 1184, 1191, 1216, 1218, 1223, 1240, 1245, 1250, 1284, 1305, 1331, 1373, 1422, 1441, 1488, 1493, 1501, 1519, 1664, 3012, 3049, 3066, 3089, 3093, 3094, 3098, 3158, 3159, 3173, 3514, 3597
Zero-point energy: 126.4 kcal/mol
Entropy at 298.15 K (vibrations below 60 cm^-1 counted as 60): 447.2 J/(mol K)
Rotational constants (GHz): 0.943, 0.852, 0.570